**Calculated electron affinities of radicals (isolated molecules, 298.15 K, ±0.02 eV)**

radical,anion,electron affinity (eV)
C#CC[C]1CCC(COC)C1=O,C#CC[C-]1CCC(COC)C1=O,1.931
C#CCC1CC[C](COC)C1=O,C#CCC1CC[C-](COC)C1=O,2.152
[CH2]C(=O)Nc1ccncc1Br,[CH2-]C(=O)Nc1ccncc1Br,2.379
[C]#CCC1CCC(COC)C1=O,[C-]#CCC1CCC(COC)C1=O,3.213
CC(=O)[N]c1ccncc1Br,CC(=O)[N-]c1ccncc1Br,3.380
CC(C)(C)c1ccc2cccc(C([O])=O)c2c1,CC(C)(C)c1ccc2cccc(C(=O)[O-])c2c1,3.644